Acidities, computed (isolated molecules, 298.15 K, ±0.03 eV):

C#Cc1c(C2CC2)cccc1C(C)(C)C:

| ion formed | atom | deprotonation enthalpy (eV) |
| --- | --- | --- |
| [C-]#Cc1c(C2CC2)cccc1C(C)(C)C | C | 15.908 |

C#Cc1c(C2CC2)cccc1N(C)C:

| ion formed | atom | deprotonation enthalpy (eV) |
| --- | --- | --- |
| [C-]#Cc1c(C2CC2)cccc1N(C)C | C | 15.986 |

C#Cc1c(CO)cccc1S(C)(=O)=O:

| ion formed | atom | deprotonation enthalpy (eV) |
| --- | --- | --- |
| [C-]#Cc1c(CO)cccc1S(C)(=O)=O | C | 15.160 |
| C#Cc1c(C[O-])cccc1S(C)(=O)=O | O | 15.554 |
| C#Cc1c(CO)cccc1S([CH2-])(=O)=O | C | 15.571 |